Reaction enthalpies from bond strengths, calculated (isolated molecules, 298.15 K, bond dissociation enthalpies in kcal/mol, ±0.5 kcal/mol)

C=C(C=CS(C)=O)CO + chlorine, ClCl → C=C(Cl)CO + CS(=O)C=CCl: ΔH -15.5 kcal/mol
  broken: C-C in C=C(C=CS(C)=O)CO 114.9, Cl-Cl in chlorine, ClCl 57.8
  formed: C-Cl in C=C(Cl)CO 94.8, C-Cl in CS(=O)C=CCl 93.4

CNc1ccc(N)nn1 + hydrogen bromide, Br → bromomethane, CBr + Nc1ccc(N)nn1: ΔH -1.7 kcal/mol
  broken: C-N in CNc1ccc(N)nn1 72.3, Br-H in hydrogen bromide, Br 87.2
  formed: C-Br in bromomethane, CBr 70.2, N-H in Nc1ccc(N)nn1 91.0